Distorted molecules, computed positions (Å), relaxed positions (Å), forces (eV/Å, ±0.009) and work on the way back, half of force times distance (eV). Atoms in the order of the SMILES, hydrogens last

FC(F)(F)c1cccnc1Oc1ccccc1

F1: at (3.58, 1.95, 1.77); relaxed (3.55, 1.96, 1.84); force (0.33, -0.47, 1.53); work (0.05)
C2: at (2.81, 1.16, 1.11); relaxed (2.79, 1.29, 0.96); force (-0.89, 1.72, -5.98); work (0.57)
F3: at (2.84, 1.93, -0.26); relaxed (2.84, 1.96, -0.19); force (0.04, -1.83, 2.20); work (0.05)
F4: at (3.45, -0.02, 0.81); relaxed (3.38, 0.11, 0.76); force (-1.48, 1.84, 1.21); work (0.14)
C5: at (1.28, 1.22, 1.41); relaxed (1.39, 1.14, 1.47); force (3.07, -0.45, 0.21); work (0.19)
C6: at (0.96, 1.62, 2.65); relaxed (1.01, 1.65, 2.70); force (1.18, 2.49, 4.59); work (0.18)
C7: at (-0.27, 1.55, 3.30); relaxed (-0.30, 1.49, 3.13); force (4.85, -6.84, -20.65); work (1.89)
C8: at (-1.11, 0.83, 2.29); relaxed (-1.18, 0.80, 2.30); force (-3.75, -0.12, 4.64); work (0.16)
N9: at (-0.79, 0.19, 1.20); relaxed (-0.83, 0.30, 1.11); force (0.16, 1.41, -2.21); work (0.17)
C10: at (0.37, 0.56, 0.60); relaxed (0.42, 0.46, 0.72); force (-1.34, -0.25, 5.60); work (0.31)
O11: at (0.88, -0.01, -0.35); relaxed (0.81, -0.03, -0.47); force (0.27, -4.16, -6.95); work (0.45)
C12: at (-0.12, -0.86, -1.37); relaxed (-0.14, -0.68, -1.25); force (1.94, 10.80, 2.35); work (1.09)
C13: at (-0.24, -2.10, -1.07); relaxed (-0.22, -2.06, -1.19); force (-3.28, -3.62, -4.02); work (0.14)
C14: at (-1.12, -2.73, -2.06); relaxed (-1.12, -2.72, -2.03); force (1.65, 6.60, 0.74); work (0.04)
C15: at (-1.80, -1.84, -3.01); relaxed (-1.92, -2.00, -2.90); force (-1.00, -16.67, 1.65); work (1.48)
C16: at (-1.76, -0.63, -2.84); relaxed (-1.82, -0.61, -2.95); force (-0.70, 12.89, -1.68); work (0.24)
C17: at (-0.85, 0.14, -2.11); relaxed (-0.92, 0.06, -2.13); force (0.21, -4.60, 0.13); work (0.18)
H18: at (1.78, 2.08, 3.25); relaxed (1.73, 2.18, 3.30); force (-0.37, -0.50, -0.54); work (-0.03)
H19: at (-0.59, 1.77, 4.04); relaxed (-0.63, 1.87, 4.08); force (-6.03, 4.82, 15.37); work (0.67)
H20: at (-2.28, 0.60, 2.62); relaxed (-2.21, 0.65, 2.59); force (3.05, 0.62, -0.65); work (0.13)
H21: at (0.39, -2.59, -0.45); relaxed (0.41, -2.60, -0.50); force (1.42, -1.42, 1.95); work (-0.03)
H22: at (-1.10, -3.70, -2.03); relaxed (-1.19, -3.80, -1.99); force (-0.64, -5.02, -0.41); work (0.27)
H23: at (-2.56, -2.55, -3.51); relaxed (-2.61, -2.51, -3.55); force (1.09, 2.23, -0.07); work (0.02)
H24: at (-2.41, -0.14, -3.55); relaxed (-2.43, -0.04, -3.64); force (-0.14, 0.84, 0.21); work (0.03)
H25: at (-0.73, 1.20, -2.31); relaxed (-0.82, 1.13, -2.15); force (0.37, -0.34, 0.78); work (0.06)

Sum of the work: 8.46 eV. Energy above the relaxed shape: 8.40 eV

CS(=O)(=O)/C=C/O

C1: at (1.20, -0.22, -1.62); relaxed (1.15, -0.19, -1.59); force (0.75, 3.92, 4.55); work (0.11)
S2: at (0.83, -0.64, 0.23); relaxed (0.93, -0.62, 0.10); force (8.99, 1.61, -4.95); work (0.79)
O3: at (0.37, -1.95, 0.09); relaxed (0.38, -1.95, 0.15); force (-1.80, -2.59, 1.33); work (0.03)
O4: at (2.19, -0.33, 0.82); relaxed (2.16, -0.32, 0.78); force (-3.78, -0.74, 0.14); work (0.05)
C5: at (-0.29, 0.49, 0.57); relaxed (-0.28, 0.49, 0.67); force (-4.98, 3.12, 4.12); work (0.18)
C6: at (-1.60, -0.02, 0.96); relaxed (-1.50, 0.03, 0.96); force (3.33, 8.62, 0.29); work (0.38)
O7: at (-2.60, 0.90, 1.47); relaxed (-2.52, 0.75, 1.46); force (-13.80, -33.71, -6.60); work (2.01)
H8: at (1.54, 0.85, -1.70); relaxed (1.45, 0.85, -1.66); force (-0.58, -0.87, 0.26); work (0.03)
H9: at (1.99, -0.76, -1.96); relaxed (1.95, -0.84, -1.96); force (2.20, -2.31, -0.77); work (0.05)
H10: at (0.32, -0.36, -2.06); relaxed (0.23, -0.38, -2.13); force (-3.42, -0.72, -2.27); work (0.24)
H11: at (0.13, 1.59, 0.86); relaxed (0.04, 1.52, 0.82); force (-1.23, -2.92, -0.92); work (0.18)
H12: at (-1.74, -0.96, 0.71); relaxed (-1.75, -1.00, 0.81); force (-1.81, -4.06, -0.44); work (0.07)
H13: at (-2.28, 1.51, 1.57); relaxed (-2.24, 1.66, 1.60); force (16.13, 30.65, 5.25); work (2.70)

Sum of the work: 6.81 eV. Energy above the relaxed shape: 5.86 eV

C=C(C)[C@H]1C=C[C@H](F)C=C1

C1: at (-1.20, -1.52, 2.06); relaxed (-1.27, -1.54, 2.07); force (-0.96, -0.15, 0.44); work (0.04)
C2: at (-0.60, -1.09, 0.96); relaxed (-0.64, -1.11, 0.97); force (-0.85, -0.16, 1.35); work (0.03)
C3: at (-0.22, -1.96, -0.11); relaxed (-0.22, -2.04, -0.13); force (3.43, -3.26, 1.96); work (0.11)
C4: at (-0.34, 0.33, 0.77); relaxed (-0.34, 0.37, 0.77); force (-1.42, 3.12, 0.01); work (0.06)
C5: at (1.09, 0.59, 0.68); relaxed (1.14, 0.60, 0.69); force (2.88, -0.67, 4.23); work (0.09)
C6: at (1.75, 1.12, -0.31); relaxed (1.76, 1.12, -0.38); force (-4.45, 0.26, -2.97); work (0.08)
C7: at (1.02, 1.52, -1.58); relaxed (1.03, 1.53, -1.61); force (1.61, 0.48, -0.68); work (0.02)
F8: at (1.34, 2.92, -1.81); relaxed (1.37, 2.86, -1.92); force (-0.33, -1.33, -0.07); work (0.04)
C9: at (-0.44, 1.36, -1.56); relaxed (-0.45, 1.44, -1.49); force (-1.05, 1.64, -0.71); work (0.05)
C10: at (-1.05, 0.92, -0.48); relaxed (-1.06, 0.91, -0.42); force (-0.61, -1.62, 1.78); work (0.06)
H11: at (-1.60, -0.76, 2.75); relaxed (-1.57, -0.85, 2.84); force (0.34, -0.81, -0.09); work (0.04)
H12: at (-1.45, -2.58, 2.14); relaxed (-1.49, -2.58, 2.21); force (0.11, 0.63, 0.32); work (0.01)
H13: at (-0.66, -1.74, -0.97); relaxed (-0.69, -1.77, -1.07); force (-2.29, 1.22, -4.17); work (0.22)
H14: at (-0.39, -3.02, 0.07); relaxed (-0.47, -3.07, 0.11); force (-0.49, 0.05, 0.34); work (0.03)
H15: at (0.85, -1.98, -0.34); relaxed (0.86, -1.98, -0.29); force (0.00, 0.57, 0.17); work (0.00)
H16: at (-0.76, 0.92, 1.67); relaxed (-0.71, 0.88, 1.66); force (0.63, -0.94, -1.20); work (0.04)
H17: at (1.83, 0.36, 1.62); relaxed (1.72, 0.31, 1.56); force (-2.31, 0.18, -2.00); work (0.18)
H18: at (2.73, 1.21, -0.29); relaxed (2.83, 1.27, -0.38); force (4.28, 0.65, 0.00); work (0.23)
H19: at (1.38, 0.95, -2.47); relaxed (1.38, 0.95, -2.47); force (0.23, 0.70, 0.61); work (0.00)
H20: at (-1.10, 1.82, -2.35); relaxed (-1.03, 1.82, -2.32); force (1.21, -0.69, 0.64); work (0.05)
H21: at (-2.13, 0.82, -0.47); relaxed (-2.14, 0.86, -0.39); force (0.03, 0.12, 0.05); work (0.00)

Sum of the work: 1.39 eV. Energy above the relaxed shape: 1.39 eV

CP(C)CC(=O)/C=C\CC(=O)O

C1: at (2.29, 0.81, 1.74); relaxed (2.31, 0.76, 1.73); force (0.87, -2.37, -0.51); work (0.07)
P2: at (0.68, 0.97, 2.47); relaxed (0.66, 0.98, 2.50); force (-0.98, 1.12, 0.87); work (0.03)
C3: at (-0.09, 2.08, 1.24); relaxed (-0.10, 2.10, 1.27); force (-1.09, 1.70, 2.05); work (0.05)
C4: at (-0.14, -0.63, 2.10); relaxed (-0.13, -0.67, 2.09); force (0.10, -0.78, -1.00); work (0.02)
C5: at (-0.26, -0.92, 0.62); relaxed (-0.24, -0.92, 0.62); force (2.50, -0.66, 0.33); work (0.03)
O6: at (0.72, -1.39, 0.02); relaxed (0.72, -1.36, -0.01); force (-1.03, 0.45, 0.34); work (0.00)
C7: at (-1.49, -0.59, -0.04); relaxed (-1.52, -0.59, -0.03); force (-2.66, -0.16, 1.22); work (0.05)
C8: at (-1.67, -0.27, -1.31); relaxed (-1.66, -0.24, -1.32); force (0.24, 0.72, -1.10); work (0.02)
C9: at (-0.56, -0.11, -2.30); relaxed (-0.58, -0.09, -2.34); force (-1.64, 0.11, -1.42); work (0.05)
C10: at (-0.38, -1.38, -3.13); relaxed (-0.42, -1.38, -3.14); force (-0.65, -0.20, -0.70); work (0.02)
O11: at (-0.83, -1.50, -4.24); relaxed (-0.84, -1.52, -4.25); force (0.14, 0.21, 0.12); work (0.00)
O12: at (0.23, -2.38, -2.51); relaxed (0.23, -2.36, -2.50); force (0.15, -0.04, 0.12); work (0.00)
H13: at (2.24, 0.42, 0.72); relaxed (2.25, 0.42, 0.70); force (0.10, 0.32, 0.21); work (0.00)
H14: at (2.88, 0.05, 2.32); relaxed (2.89, 0.05, 2.31); force (-0.36, 0.65, -0.32); work (0.00)
H15: at (2.83, 1.73, 1.77); relaxed (2.83, 1.72, 1.76); force (0.30, 0.82, 0.04); work (0.00)
H16: at (-1.19, 2.18, 1.44); relaxed (-1.18, 2.17, 1.43); force (1.09, -0.25, -0.33); work (0.01)
H17: at (0.33, 3.11, 1.46); relaxed (0.32, 3.10, 1.43); force (-0.28, -1.06, -0.56); work (0.02)
H18: at (0.08, 1.79, 0.24); relaxed (0.09, 1.81, 0.24); force (0.22, -0.14, -1.20); work (0.00)
H19: at (-1.10, -0.69, 2.57); relaxed (-1.10, -0.69, 2.57); force (-0.24, 0.21, 0.35); work (0.00)
H20: at (0.53, -1.37, 2.53); relaxed (0.52, -1.42, 2.54); force (0.00, -0.27, 0.09); work (0.01)
H21: at (-2.41, -0.62, 0.61); relaxed (-2.40, -0.60, 0.61); force (1.00, 0.07, -0.53); work (0.01)
H22: at (-2.68, 0.00, -1.66); relaxed (-2.66, -0.02, -1.67); force (0.53, -0.35, 0.21); work (0.01)
H23: at (0.36, 0.16, -1.87); relaxed (0.37, 0.15, -1.86); force (1.35, 0.29, 0.96); work (0.01)
H24: at (-0.83, 0.67, -3.03); relaxed (-0.84, 0.69, -3.05); force (0.04, -0.26, 0.25); work (-0.01)
H25: at (0.46, -2.07, -1.62); relaxed (0.48, -2.06, -1.61); force (0.31, -0.12, 0.50); work (0.01)

Sum of the work: 0.37 eV. Energy above the relaxed shape: 0.40 eV

C=CCCOC(=O)OCC#CC

C1: at (4.22, 0.83, -1.61); relaxed (4.22, 0.87, -1.61); force (0.17, 0.12, -2.09); work (0.00)
C2: at (3.38, 0.76, -0.62); relaxed (3.35, 0.77, -0.61); force (-1.76, 0.19, 1.90); work (0.04)
C3: at (1.86, 0.75, -0.74); relaxed (1.87, 0.72, -0.78); force (1.18, -3.66, -2.51); work (0.11)
C4: at (1.25, 1.90, -0.18); relaxed (1.22, 1.95, -0.18); force (-1.34, 4.59, 0.26); work (0.13)
O5: at (-0.19, 1.90, -0.28); relaxed (-0.21, 1.89, -0.29); force (-0.98, -0.99, 1.06); work (0.01)
C6: at (-0.82, 1.15, 0.71); relaxed (-0.81, 1.16, 0.65); force (-1.07, 2.75, -5.37); work (0.17)
O7: at (-0.26, 0.59, 1.56); relaxed (-0.27, 0.59, 1.56); force (1.17, -1.80, 3.11); work (-0.01)
O8: at (-2.15, 1.19, 0.39); relaxed (-2.13, 1.19, 0.41); force (1.81, -0.13, 0.76); work (0.03)
C9: at (-2.87, 0.33, 1.27); relaxed (-2.90, 0.36, 1.29); force (-2.10, 2.35, 1.67); work (0.08)
C10: at (-2.88, -1.02, 0.89); relaxed (-2.86, -1.04, 0.89); force (0.37, -0.92, -0.33); work (0.01)
C11: at (-2.82, -2.16, 0.54); relaxed (-2.83, -2.19, 0.55); force (-0.13, -2.73, -0.64); work (0.04)
C12: at (-2.79, -3.63, 0.14); relaxed (-2.80, -3.59, 0.13); force (-1.09, 2.52, -0.29); work (0.06)
H13: at (3.85, 0.88, -2.66); relaxed (3.89, 0.89, -2.64); force (0.37, -0.11, 0.79); work (0.01)
H14: at (5.27, 0.86, -1.45); relaxed (5.29, 0.91, -1.44); force (0.49, 0.02, -0.01); work (0.01)
H15: at (3.72, 0.77, 0.41); relaxed (3.73, 0.74, 0.41); force (0.24, -0.13, -0.11); work (0.00)
H16: at (1.44, -0.18, -0.27); relaxed (1.47, -0.16, -0.27); force (0.45, 0.65, -0.12); work (0.01)
H17: at (1.62, 0.64, -1.83); relaxed (1.61, 0.65, -1.83); force (0.04, 0.25, 0.88); work (0.00)
H18: at (1.50, 2.86, -0.75); relaxed (1.50, 2.85, -0.73); force (-0.07, -1.48, 0.77); work (0.02)
H19: at (1.48, 2.08, 0.85); relaxed (1.49, 2.06, 0.87); force (0.35, -0.08, 0.39); work (0.01)
H20: at (-2.55, 0.47, 2.32); relaxed (-2.53, 0.48, 2.31); force (0.06, -0.17, -0.78); work (0.00)
H21: at (-3.91, 0.74, 1.23); relaxed (-3.91, 0.76, 1.22); force (0.69, -0.37, 0.01); work (0.00)
H22: at (-2.85, -3.69, -0.95); relaxed (-2.84, -3.67, -0.95); force (0.22, -0.07, 0.05); work (0.00)
H23: at (-3.66, -4.13, 0.53); relaxed (-3.65, -4.13, 0.54); force (-0.13, -0.10, 0.26); work (0.00)
H24: at (-1.90, -4.06, 0.50); relaxed (-1.89, -4.07, 0.48); force (1.08, -0.70, 0.34); work (0.01)

Sum of the work: 0.74 eV. Energy above the relaxed shape: 0.78 eV